## Isomers, computed (isolated molecules, 298.15 K, machine-learned potential, ±0.3 kcal/mol)

### C2H5F2P

| isomer | enthalpy above the lowest of these (kcal/mol) |
| --- | --- |
| FC(F)CP | 0.0 |
| C[P@@H]C(F)F | 4.0 |

### C15H33NSSi

| isomer | enthalpy above the lowest of these (kcal/mol) |
| --- | --- |
| CCC[Si](C)(C)[C@@]1(C)CC[C@H](NC(C)(C)C)SC1 | 0.0 |
| CCC[Si](C)(C)[C@@]1(C)CC[C@@H](NC(C)(C)C)SC1 | 0.6 |

### C4H8N2O2S

| isomer | enthalpy above the lowest of these (kcal/mol) |
| --- | --- |
| CN(/C=C/S)C[N+](=O)[O-] | 0.0 |
| CN(/C=C\S)C[N+](=O)[O-] | 0.8 |

### C14H16O4

| isomer | enthalpy above the lowest of these (kcal/mol) |
| --- | --- |
| COc1ccc([C@@H]2CC[C@@H](CC(=O)O)C2=O)cc1 | 0.0 |
| COc1ccc([C@@H]2CC[C@H](CC(=O)O)C2=O)cc1 | 0.8 |